**Computed effects of one substituent (isolated molecules, 298.15 K, ±0.5 kcal/mol)**

**Bond dissociation enthalpy**

| substituent | molecule | product | bond dissociation enthalpy (kcal/mol) |
| --- | --- | --- | --- |
| 2-thienyl | O=[N+]([O-])c1ccc(CCc2cccs2)cc1 | [CH2]c1ccc([N+](=O)[O-])cc1 + [CH2]c1cccs1 | 63.5 |
| formyl | O=CCCc1ccc([N+](=O)[O-])cc1 | [CH2]C=O + [CH2]c1ccc([N+](=O)[O-])cc1 | 70.3 |
| amino | NCCc1ccc([N+](=O)[O-])cc1 | [CH2]N + [CH2]c1ccc([N+](=O)[O-])cc1 | 70.6 |
| hydroxy | O=[N+]([O-])c1ccc(CCO)cc1 | [CH2]c1ccc([N+](=O)[O-])cc1 + [CH2]O | 74.6 |
| H | CCc1ccc([N+](=O)[O-])cc1 | [CH3] + [CH2]c1ccc([N+](=O)[O-])cc1 | 77.2 |
| aminomethyl | NCCCc1ccc([N+](=O)[O-])cc1 | [CH2]CN + [CH2]c1ccc([N+](=O)[O-])cc1 | 78.2 |
| cyanomethyl | N#CCCCc1ccc([N+](=O)[O-])cc1 | [CH2]CC#N + [CH2]c1ccc([N+](=O)[O-])cc1 | 78.9 |

| substituent | molecule | product | bond dissociation enthalpy (kcal/mol) |
| --- | --- | --- | --- |
| tert-butyl | CC(=O)c1ccc(C(C)(C)C)nc1 | CC(=O)c1[c]nc(C(C)(C)C)cc1 + [H] | 104.7 |
| isopropyl | CC(=O)c1ccc(C(C)C)nc1 | CC(=O)c1[c]nc(C(C)C)cc1 + [H] | 105.7 |
| aminomethyl | CC(=O)c1ccc(CN)nc1 | CC(=O)c1[c]nc(CN)cc1 + [H] | 106.0 |
| benzyl | CC(=O)c1ccc(Cc2ccccc2)nc1 | CC(=O)c1[c]nc(Cc2ccccc2)cc1 + [H] | 106.1 |
| ethynyl | C#Cc1ccc(C(C)=O)cn1 | C#Cc1ccc(C(C)=O)[c]n1 + [H] | 106.2 |
| methoxycarbonyl | COC(=O)c1ccc(C(C)=O)cn1 | COC(=O)c1ccc(C(C)=O)[c]n1 + [H] | 106.3 |
| amino | CC(=O)c1ccc(N)nc1 | CC(=O)c1[c]nc(N)cc1 + [H] | 106.4 |
| methylthio | CSc1ccc(C(C)=O)cn1 | CSc1ccc(C(C)=O)[c]n1 + [H] | 106.6 |
| acetyl | CC(=O)c1ccc(C(C)=O)nc1 | CC(=O)c1[c]nc(C(C)=O)cc1 + [H] | 106.6 |
| mercapto | CC(=O)c1ccc(S)nc1 | CC(=O)c1[c]nc(S)cc1 + [H] | 106.8 |
| acetamido | CC(=O)Nc1ccc(C(C)=O)cn1 | CC(=O)Nc1ccc(C(C)=O)[c]n1 + [H] | 106.9 |
| methoxy | COc1ccc(C(C)=O)cn1 | COc1ccc(C(C)=O)[c]n1 + [H] | 106.9 |
| carbamoyl | CC(=O)c1ccc(C(N)=O)nc1 | CC(=O)c1[c]nc(C(N)=O)cc1 + [H] | 107.1 |
| trifluoromethyl | CC(=O)c1ccc(C(F)(F)F)nc1 | CC(=O)c1[c]nc(C(F)(F)F)cc1 + [H] | 107.2 |
| cyano | CC(=O)c1ccc(C#N)nc1 | CC(=O)c1[c]nc(C#N)cc1 + [H] | 107.2 |
| acetoxy | CC(=O)Oc1ccc(C(C)=O)cn1 | CC(=O)Oc1ccc(C(C)=O)[c]n1 + [H] | 107.2 |
| chloro | CC(=O)c1ccc(Cl)nc1 | CC(=O)c1[c]nc(Cl)cc1 + [H] | 107.3 |
| hydroxy | CC(=O)c1ccc(O)nc1 | CC(=O)c1[c]nc(O)cc1 + [H] | 107.5 |
| nitro | CC(=O)c1ccc([N+](=O)[O-])nc1 | CC(=O)c1[c]nc([N+](=O)[O-])cc1 + [H] | 107.8 |
| carboxy | CC(=O)c1ccc(C(=O)O)nc1 | CC(=O)c1[c]nc(C(=O)O)cc1 + [H] | 108.1 |

**Hydrolysis of the phosphate with O**

| substituent | molecule | product | reaction enthalpy (kcal/mol) |
| --- | --- | --- | --- |
| trifluoromethyl | O=P(O)(O)OCC(F)(F)F | O=P(O)(O)O + OCC(F)(F)F | 0.0 |
| acetoxy | CC(=O)OCOP(=O)(O)O | CC(=O)OCO + O=P(O)(O)O | 0.9 |
| methylthio | CSCOP(=O)(O)O | CSCO + O=P(O)(O)O | 1.4 |
| ethynyl | C#CCOP(=O)(O)O | C#CCO + O=P(O)(O)O | 1.5 |
| 4-pyridyl | O=P(O)(O)OCc1ccncc1 | O=P(O)(O)O + OCc1ccncc1 | 2.3 |
| 4-nitrophenyl | O=[N+]([O-])c1ccc(COP(=O)(O)O)cc1 | O=P(O)(O)O + O=[N+]([O-])c1ccc(CO)cc1 | 2.6 |
| methylsulfonyl | CS(=O)(=O)COP(=O)(O)O | CS(=O)(=O)CO + O=P(O)(O)O | 2.7 |
| 2-furyl | O=P(O)(O)OCc1ccco1 | O=P(O)(O)O + OCc1ccco1 | 2.8 |
| cyanomethyl | N#CCCOP(=O)(O)O | N#CCCO + O=P(O)(O)O | 2.9 |
| carboxy | O=C(O)COP(=O)(O)O | O=C(O)CO + O=P(O)(O)O | 3.0 |
| phenyl | O=P(O)(O)OCc1ccccc1 | O=P(O)(O)O + OCc1ccccc1 | 3.3 |
| H | methyl phosphate, COP(=O)(O)O | CO + O=P(O)(O)O | 3.3 |
| amino | NCOP(=O)(O)O | NCO + O=P(O)(O)O | 3.5 |
| methyl | CCOP(=O)(O)O | CCO + O=P(O)(O)O | 3.7 |
| 4-fluorophenyl | O=P(O)(O)OCc1ccc(F)cc1 | O=P(O)(O)O + OCc1ccc(F)cc1 | 3.9 |
| 4-methylphenyl | Cc1ccc(COP(=O)(O)O)cc1 | Cc1ccc(CO)cc1 + O=P(O)(O)O | 3.9 |
| tert-butyl | CC(C)(C)COP(=O)(O)O | CC(C)(C)CO + O=P(O)(O)O | 4.1 |
| oxiranyl | O=P(O)(O)OCC1CO1 | O=P(O)(O)O + OCC1CO1 | 4.7 |
| 2-hydroxyethyl | O=P(O)(O)OCCCO | O=P(O)(O)O + OCCCO | 6.6 |
| aminomethyl | NCCOP(=O)(O)O | NCCO + O=P(O)(O)O | 7.2 |